Calculated positions (Å) and forces (eV/Å, ±0.009), a distorted molecule. Atoms in the order of the SMILES, hydrogens last

CB(C)COC(F)(F)F

Energy above the relaxed shape: 7.756 eV

Positions:
C1 -1.811 -0.768 -0.147
B2 -0.800 0.237 -0.652
C3 -0.991 1.145 -1.883
C4 0.721 0.403 -0.083
O5 0.881 -0.519 1.329
C6 2.082 -0.415 1.706
F7 3.073 -0.652 1.038
F8 1.923 -1.540 2.946
F9 2.164 0.822 2.416
H10 -1.428 -1.959 0.075
H11 -2.750 -0.842 -0.692
H12 -1.901 -0.818 0.851
H13 -0.201 1.706 -2.203
H14 -1.987 1.639 -1.766
H15 -1.560 0.401 -2.770
H16 0.904 1.506 0.474
H17 1.098 -0.030 -0.619

Forces:
C1 0.771 -3.948 -2.198
B2 1.721 0.283 0.399
C3 -5.363 -3.716 -1.366
C4 -15.249 14.801 22.077
O5 -1.764 0.634 -4.860
C6 -4.456 0.388 8.430
F7 3.046 -0.633 -1.970
F8 1.565 2.528 -2.616
F9 1.395 -1.905 -1.053
H10 -0.272 2.732 -1.790
H11 0.008 0.021 0.270
H12 -1.069 1.218 4.030
H13 1.594 1.589 -1.181
H14 1.004 0.630 0.275
H15 2.330 1.722 1.961
H16 0.155 -3.049 -2.546
H17 14.583 -13.295 -17.860